# Proton affinities (calculated, gas phase, 298.15 K, ±0.4 kcal/mol)

## BrCCC1CO1

ion formed: atom, proton affinity (kcal/mol)
- BrCCC1C[OH+]1: O, 195.9

## CCC1CCCN1

- CCC1CCC[NH2+]1: N, 230.2

## COOC(=O)CN(C)C

- COOC(=O)C[NH+](C)C: N, 226.6

## CC(C)C=NN

- CC(C)C=[NH+]N: N, 216.9
- CC(C)C=N[NH3+]: N, 210.0

## OB(O)C1C=N1

- OB(O)C1C=[NH+]1: N, 196.7
- OB([OH2+])C1C=N1: O, 181.5

## O=[N+]([O-])c1nc[nH]n1

- O=[N+]([O-])c1n[nH]c[nH+]1: N, 197.6
- O=[N+]([O-])c1nc[nH][nH+]1: N, 186.8

## C#Cc1cnccc1S

- C#Cc1c[nH+]ccc1S: N, 223.7
- C#Cc1cnccc1[SH2+]: S, 180.8

## C#CCC(O)CCC=C

- C#CCC([OH2+])CCC=C: O, 201.9

## ON=CBr

- O[NH+]=CBr: N, 190.2
- [OH2+]N=CBr: O, 168.2

## CC1CCN(C=O)CC1

- CC1CCN(C=[OH+])CC1: O, 216.6